Computed conformers of C[Si](C)(C)c1nc[nH]c1N(CN)c1cc(O)c[nH]1 (isolated molecules, atoms numbered as in the SMILES, hydrogens last, ±0.004 eV)

conformer  shape                                                                                                                                    ΔE (eV)
1          C1-Si2-C5-N6 168°; N8-C9-N10-C11 -43°; C9-N10-C11-N12 71°; N10-C11-N12-H32 69°; C9-N10-C13-C14 -168°; hydrogen bond N8-H···N12 2.22 Å    0.000
2          C1-Si2-C5-N6 166°; N8-C9-N10-C11 -43°; C9-N10-C11-N12 71°; N10-C11-N12-H32 -174°; C9-N10-C13-C14 -168°; hydrogen bond N8-H···N12 2.22 Å  0.022
3          C1-Si2-C5-N6 -33°; N8-C9-N10-C11 -110°; C9-N10-C11-N12 68°; N10-C11-N12-H32 170°; C9-N10-C13-C14 83°; hydrogen bond N18-H···N12 2.19 Å   0.119
4          C1-Si2-C5-N6 -151°; N8-C9-N10-C11 85°; C9-N10-C11-N12 158°; N10-C11-N12-H32 61°; C9-N10-C13-C14 117°                                     0.134
5          C1-Si2-C5-N6 -13°; N8-C9-N10-C11 68°; C9-N10-C11-N12 53°; N10-C11-N12-H32 -63°; C9-N10-C13-C14 135°                                      0.150